Reaction enthalpies from bond strengths, calculated (gas phase, 298.15 K, bond dissociation enthalpies in kcal/mol, machine-learned potential, ±0.6 kcal/mol)

CN(C)C1CC(C2CC2)C(=O)O1 + hydrogen sulfide (S) → O=C1OC(S)CC1C1CC1 + dimethylamine (CNC); broken C-N in CN(C)C1CC(C2CC2)C(=O)O1 83.2, S-H in hydrogen sulfide (S) 90.9; formed C-S in O=C1OC(S)CC1C1CC1 73.1, N-H in dimethylamine (CNC) 93.8; ΔH 174.1 - 166.9 = 7.2 kcal/mol